# Calculated isomers of C6H10BrNO2 (gas phase, 298.15 K, ±0.2 kcal/mol)

isomer: relative enthalpy (kcal/mol)
O=[N+]([O-])[C@@H]1CCC[C@H](Br)C1: 0.5
O=[N+]([O-])[C@@H]1CCC[C@@H](Br)C1: 0.0